## Proton affinities (calculated, isolated molecules, 298.15 K, from a machine-learned potential, ±1.9 kJ/mol)

### ClC1=NCCO1

{"ion_formed": "ClC1=[NH+]CCO1", "atom": "N", "proton_affinity_kj_per_mol": 898}
{"ion_formed": "ClC1=NCC[OH+]1", "atom": "O", "proton_affinity_kj_per_mol": 720}

### FC(F)(F)C1=NCCO1

{"ion_formed": "FC(F)(F)C1=[NH+]CCO1", "atom": "N", "proton_affinity_kj_per_mol": 869}
{"ion_formed": "FC(F)(F)C1=NCC[OH+]1", "atom": "O", "proton_affinity_kj_per_mol": 700}

### FCC1=NCCO1

{"ion_formed": "FCC1=[NH+]CCO1", "atom": "N", "proton_affinity_kj_per_mol": 924}
{"ion_formed": "FCC1=NCC[OH+]1", "atom": "O", "proton_affinity_kj_per_mol": 753}

### N#CCC1=NCCO1

{"ion_formed": "N#CCC1=[NH+]CCO1", "atom": "N", "proton_affinity_kj_per_mol": 904}
{"ion_formed": "[NH+]#CCC1=NCCO1", "atom": "N", "proton_affinity_kj_per_mol": 787}
{"ion_formed": "N#CCC1=NCC[OH+]1", "atom": "O", "proton_affinity_kj_per_mol": 734}